Reaction thermochemistry (calculated, isolated molecules, 298.15 K, machine-learned potential, ±0.03 eV)

reaction	heat of reaction (eV)	ΔG (eV)
NCc1ccc(O)[nH]1 + O[N+](=O)[O-] → NCc1cc([N+](=O)[O-])c(O)[nH]1 + O	-1.716	-1.612
NCc1ccc(O)[nH]1 + ClCl → NCc1[nH]c(O)cc1Cl + Cl	-1.223	-1.208
CC(C)CC(C)CC=O + NO → CC(C)CC(C)CC=NO + O	-0.552	-0.486
CC(C)CC(C)CC=O + ClCl → CC(C)C(Cl)C(C)CC=O + Cl	-1.388	-1.338